Vibrations (computed, isolated molecules, harmonic)

CC(=O)N[C@@H]1CCCN[C@@H](/C=N\OC(F)F)C1, C10H17F2N3O2:

Frequencies (harmonic, cm-1): 23, 34, 43, 46, 57, 72, 78, 91, 131, 179, 180, 237, 256, 286, 325, 334, 375, 391, 398, 411, 469, 496, 508, 527, 562, 588, 634, 641, 663, 730, 765, 817, 853, 875, 882, 920, 938, 942, 986, 1009, 1032, 1058, 1060, 1094, 1102, 1108, 1122, 1132, 1165, 1174, 1191, 1194, 1235, 1241, 1262, 1276, 1292, 1318, 1337, 1358, 1359, 1377, 1390, 1393, 1401, 1402, 1406, 1410, 1422, 1480, 1483, 1487, 1493, 1495, 1499, 1506, 1543, 1701, 1739, 3021, 3025, 3029, 3035, 3055, 3057, 3067, 3070, 3082, 3087, 3097, 3144, 3146, 3155, 3182, 3517, 3650
Zero-point energy: 7.681 eV
Entropy at 298.15 K (vibrations below 60 cm^-1 counted as 60): 573.1 J/(mol K)
Rotational constants (GHz): 0.632, 0.227, 0.185

CC(=O)N[C@@H]1CCCN[C@H](/C=N\OC(F)F)C1, C10H17F2N3O2:

Frequencies (harmonic, cm-1): 26, 30, 37, 51, 61, 72, 90, 102, 119, 174, 200, 214, 249, 277, 300, 364, 365, 377, 392, 429, 468, 492, 507, 527, 566, 605, 632, 646, 670, 701, 744, 806, 862, 873, 908, 921, 934, 946, 979, 1002, 1020, 1048, 1060, 1090, 1102, 1113, 1114, 1130, 1149, 1173, 1189, 1214, 1229, 1248, 1267, 1282, 1295, 1316, 1320, 1350, 1360, 1383, 1389, 1391, 1394, 1405, 1406, 1412, 1419, 1480, 1481, 1491, 1494, 1496, 1512, 1516, 1543, 1701, 1739, 3016, 3020, 3028, 3035, 3042, 3057, 3069, 3071, 3077, 3092, 3099, 3141, 3148, 3155, 3179, 3560, 3654
Zero-point energy: 7.679 eV
Entropy at 298.15 K (vibrations below 60 cm^-1 counted as 60): 572.7 J/(mol K)
Rotational constants (GHz): 0.535, 0.261, 0.189

CC(=O)N[C@@H]1CCCNC1, C7H14N2O:

Frequencies (harmonic, cm-1): 37, 52, 80, 97, 211, 238, 300, 349, 361, 402, 444, 469, 485, 569, 622, 668, 773, 820, 875, 892, 919, 957, 976, 1006, 1020, 1056, 1059, 1123, 1142, 1159, 1181, 1194, 1245, 1262, 1303, 1331, 1348, 1348, 1379, 1382, 1394, 1403, 1416, 1479, 1483, 1489, 1491, 1496, 1502, 1506, 1548, 1745, 2999, 3013, 3022, 3027, 3056, 3063, 3078, 3088, 3093, 3096, 3136, 3154, 3514, 3638
Zero-point energy: 5.831 eV
Entropy at 298.15 K (vibrations below 60 cm^-1 counted as 60): 422.4 J/(mol K)
Rotational constants (GHz): 3.149, 0.699, 0.635

CC(=O)N[C@@H]1CCCO[C@@H](OCc2ccccc2)C[C@@H]1CCO, C18H27NO4:

Frequencies (harmonic, cm-1): 18, 26, 31, 43, 52, 56, 69, 74, 90, 111, 145, 163, 184, 186, 191, 232, 251, 261, 275, 314, 329, 355, 363, 388, 396, 410, 423, 439, 480, 503, 520, 537, 574, 597, 614, 625, 628, 633, 675, 702, 712, 765, 779, 818, 836, 851, 863, 874, 894, 913, 925, 936, 961, 977, 990, 1000, 1004, 1008, 1012, 1019, 1033, 1043, 1050, 1058, 1063, 1086, 1104, 1106, 1115, 1122, 1139, 1150, 1155, 1174, 1178, 1197, 1226, 1236, 1242, 1246, 1262, 1269, 1273, 1282, 1317, 1330, 1337, 1342, 1361, 1362, 1372, 1380, 1387, 1398, 1400, 1406, 1409, 1413, 1419, 1422, 1430, 1454, 1479, 1482, 1485, 1489, 1490, 1495, 1502, 1507, 1515, 1526, 1533, 1540, 1635, 1655, 1743, 2979, 3000, 3010, 3019, 3043, 3047, 3053, 3055, 3066, 3068, 3070, 3078, 3081, 3092, 3098, 3103, 3110, 3125, 3139, 3145, 3174, 3176, 3188, 3197, 3208, 3652, 3737
Zero-point energy: 11.880 eV
Entropy at 298.15 K (vibrations below 60 cm^-1 counted as 60): 664.7 J/(mol K)
Rotational constants (GHz): 0.449, 0.137, 0.120